Effects of one substituent, calculated (isolated molecules, 298.15 K, ±2 kJ/mol)

Bond dissociation enthalpy

substituent: molecule | product | bond dissociation enthalpy (kJ/mol)
carboxy: C=CC(N)C(=O)NCC(=O)O | C=CC(N)C(=O)N[CH]C(=O)O + [H] | 354
silyl: C=CC(N)C(=O)NC[SiH3] | C=CC(N)C(=O)N[CH][SiH3] + [H] | 373
dimethylamino: C=CC(N)C(=O)NCN(C)C | C=CC(N)C(=O)N[CH]N(C)C + [H] | 386
cyclopropyl: C=CC(N)C(=O)NCC1CC1 | C=CC(N)C(=O)N[CH]C1CC1 + [H] | 386
benzyl: C=CC(N)C(=O)NCCc1ccccc1 | C=CC(N)C(=O)N[CH]Cc1ccccc1 + [H] | 394
hydroxy: C=CC(N)C(=O)NCO | C=CC(N)C(=O)N[CH]O + [H] | 403
acetoxy: C=CC(N)C(=O)NCOC(C)=O | C=CC(N)C(=O)N[CH]OC(C)=O + [H] | 411
fluoro: C=CC(N)C(=O)NCF | C=CC(N)C(=O)N[CH]F + [H] | 412

isopropyl: CC(C)CCCCCC(F)(F)F | CC(C)CCCC[CH]C(F)(F)F + [H] | 426
ethyl: CCCCCCCC(F)(F)F | CCCCCC[CH]C(F)(F)F + [H] | 426
phenyl: FC(F)(F)CCCCCc1ccccc1 | FC(F)(F)[CH]CCCCc1ccccc1 + [H] | 427
amino: NCCCCCC(F)(F)F | NCCCC[CH]C(F)(F)F + [H] | 427
vinyl: C=CCCCCCC(F)(F)F | C=CCCCC[CH]C(F)(F)F + [H] | 427
chloro: FC(F)(F)CCCCCCl | FC(F)(F)[CH]CCCCCl + [H] | 427
formyl: O=CCCCCCC(F)(F)F | O=CCCCC[CH]C(F)(F)F + [H] | 428
nitro: O=[N+]([O-])CCCCCC(F)(F)F | O=[N+]([O-])CCCC[CH]C(F)(F)F + [H] | 429

Hydrolysis of the C(=O)-O bond with O

substituent: molecule | product | reaction enthalpy (kJ/mol)
fluoro: CCC(O)C(=O)OCF | CCC(O)C(=O)O + OCF | -1
carboxy: CCC(O)C(=O)OCC(=O)O | CCC(O)C(=O)O + O=C(O)CO | 6
methoxy: CCC(O)C(=O)OCOC | CCC(O)C(=O)O + COCO | 8
acetamido: CCC(O)C(=O)OCNC(C)=O | CC(=O)NCO + CCC(O)C(=O)O | 12
aminomethyl: CCC(O)C(=O)OCCN | CCC(O)C(=O)O + NCCO | 13
hydroxymethyl: CCC(O)C(=O)OCCO | CCC(O)C(=O)O + OCCO | 16
cyclopropyl: CCC(O)C(=O)OCC1CC1 | CCC(O)C(=O)O + OCC1CC1 | 22
phenyl: CCC(O)C(=O)OCc1ccccc1 | CCC(O)C(=O)O + OCc1ccccc1 | 23